Tautomers, computed (isolated molecules, 298.15 K, from a machine-learned potential, ±0.016 eV)

{"tautomer_a": "C#CCC(C)=C(O)OC", "tautomer_b": "C#CCC(C)C(=O)OC", "delta_h_a_to_b_ev": -1.200, "delta_g_a_to_b_ev": -1.176}
{"tautomer_a": "C#CCC(C)C(=C)O", "tautomer_b": "C#CCC(C)C(C)=O", "delta_h_a_to_b_ev": -0.493, "delta_g_a_to_b_ev": -0.527}
{"tautomer_a": "C#CCC(C)=C(C)O", "tautomer_b": "C#CCC(C)C(C)=O", "delta_h_a_to_b_ev": -0.522, "delta_g_a_to_b_ev": -0.519}
{"tautomer_a": "C#CCC(C)=C(N)O", "tautomer_b": "C#CCC(C)C(N)=O", "delta_h_a_to_b_ev": -1.025, "delta_g_a_to_b_ev": -1.009}
{"tautomer_a": "C#CCC(C)C(=N)O", "tautomer_b": "C#CCC(C)C(N)=O", "delta_h_a_to_b_ev": -0.521, "delta_g_a_to_b_ev": -0.519}
{"tautomer_a": "C#CCC(C)NC(=C)O", "tautomer_b": "C#CCC(C)NC(C)=O", "delta_h_a_to_b_ev": -1.087, "delta_g_a_to_b_ev": -1.128}
{"tautomer_a": "C#CCC(C)N=C(C)O", "tautomer_b": "C#CCC(C)NC(C)=O", "delta_h_a_to_b_ev": -0.581, "delta_g_a_to_b_ev": -0.587}